Conformers, calculated (isolated molecules, atoms numbered as in the SMILES, hydrogens last, ±0.004 eV)

CC[C@@H]1[C@@H]2C[C@@H](F)CC[C@H]2CN[C@H]1C:

conformer  shape              relative energy (eV)
1          C1-C2-C3-C4 -169°  0.000
2          C1-C2-C3-C4 59°    0.066
3          C1-C2-C3-C4 79°    0.180
4          C1-C2-C3-C4 -101°  0.188
5          C1-C2-C3-C4 -150°  0.193

CC[C@@H]1[C@@H]2C[C@H](F)CC[C@@H]2CN[C@H]1C:

conformer  shape                                                                                                                                                            relative energy (eV)
1          C1-C2-C3-C4 -53°; C2 on C3 equatorial; C5 on C4 axial; C9 on C10 equatorial; C14 on C13 equatorial; C3 on C4 equatorial; F7 on C6 equatorial; C11 on C10 axial   0.000
2          C1-C2-C3-C4 -140°; C2 on C3 equatorial; C5 on C4 axial; C9 on C10 equatorial; C14 on C13 equatorial; C3 on C4 equatorial; F7 on C6 equatorial; C11 on C10 axial  0.063
3          C1-C2-C3-C4 89°; C2 on C3 equatorial; C5 on C4 axial; C9 on C10 equatorial; C14 on C13 equatorial; C3 on C4 equatorial; F7 on C6 equatorial; C11 on C10 axial    0.107
4          C1-C2-C3-C4 -50°                                                                                                                                                 0.186
5          C1-C2-C3-C4 -138°                                                                                                                                                0.247

CC[C@@H]1[C@@H]2C[C@H](F)CC[C@H]2CN[C@@H]1C:

conformer  shape                                                                                                                                                                 relative energy (eV)
1          C1-C2-C3-C4 -135°; C2 on C3 axial; C5 on C4 equatorial; C9 on C10 equatorial; C14 on C13 equatorial; C3 on C4 equatorial; F7 on C6 equatorial; C11 on C10 equatorial  0.000
2          C1-C2-C3-C4 64°; C2 on C3 axial; C5 on C4 equatorial; C9 on C10 equatorial; C14 on C13 equatorial; C3 on C4 equatorial; F7 on C6 equatorial; C11 on C10 equatorial    0.070
3          C1-C2-C3-C4 -130°                                                                                                                                                     0.249
4          C1-C2-C3-C4 58°                                                                                                                                                       0.339